## Computed geometry and vibrations of C[C@@]1(F)CC[C@@H]2C[C@@H]2C1, C8H13F (isolated molecules, Å, at the energy minimum)

22
C[C@@]1(F)CC[C@@H]2C[C@@H]2C1 C8H13F
H 1.672 1.210 1.155
H 0.590 2.318 -0.622
C 1.308 0.502 0.411
H -1.131 0.825 1.615
C 0.558 0.673 -2.084
H 0.618 1.353 -2.920
C 0.450 -0.544 1.105
H 0.534 -1.863 -0.562
C -1.257 -0.646 -0.735
C -0.704 0.653 -1.275
C -0.513 0.070 2.097
C -0.235 -1.432 0.083
C 0.562 1.240 -0.690
H -1.160 -0.693 2.528
H 1.077 -0.266 -2.225
H 2.181 -0.012 0.004
H 0.051 0.546 2.898
H -1.627 -1.264 -1.554
H -1.455 1.372 -1.573
F 1.322 -1.363 1.843
H -0.722 -2.258 0.601
H -2.118 -0.424 -0.101

Frequencies (harmonic, cm-1): 107, 188, 244, 285, 299, 342, 400, 424, 450, 466, 507, 645, 742, 764, 811, 858, 891, 911, 932, 954, 960, 1014, 1046, 1055, 1058, 1112, 1118, 1132, 1151, 1177, 1212, 1232, 1267, 1297, 1331, 1357, 1376, 1385, 1397, 1416, 1426, 1491, 1492, 1496, 1503, 1512, 1521, 3038, 3044, 3046, 3049, 3075, 3094, 3097, 3129, 3133, 3133, 3158, 3173, 3226
Zero-point energy: 123.2 kcal/mol
Entropy at 298.15 K (vibrations below 60 cm^-1 counted as 60): 365.7 J/(mol K)
Rotational constants (GHz): 2.768, 1.365, 1.224